Reaction energies, calculated (isolated molecules, 298.15 K, ±0.02 to 0.05 eV)

reaction                                                                                            type                                              heat of reaction (eV)  ΔG (eV)
O=CC=CC(O)Br + Br -> O=CCC(Br)C(O)Br                                                                addition of hydrogen bromide to the C=C bond      -0.705                 -0.192
O=CC=CC(O)Br + O -> O=CCC(O)C(O)Br                                                                  addition of water to the C=C bond                 -0.537                 -0.013
O=CC=CC(O)Br + N -> NC(O)C=CC=O + Br                                                                exchange of bromine for amino                     0.010                  0.040
O=CC=CC(O)Br + Br -> O=CC(Br)CC(O)Br                                                                addition of hydrogen bromide to the C=C bond      -0.639                 -0.157
CON=CC1(C#Cc2cn[nH]n2)CCC(F)NC1 + C -> C#Cc1cn[nH]n1 + CON=CC1(C)CCC(F)NC1                          exchange of groups with methane                   0.145                  0.045
CON=CC1(C#Cc2cn[nH]n2)CCC(F)NC1 + O[N+](=O)[O-] -> CON=CC1(C#Cc2n[nH]nc2[N+](=O)[O-])CCC(F)NC1 + O  nitration of the aromatic ring with nitric acid   -0.825                 -0.750
CON=CC1(C#Cc2cn[nH]n2)CCC(F)NC1 + ClCl -> CON=CC1(C#Cc2n[nH]nc2Cl)CCC(F)NC1 + Cl                    chlorination of the aromatic ring                 -1.180                 -1.151
CON=CC1(C#Cc2cn[nH]n2)CCC(F)NC1 + [H][H] -> CON=CC1(C=Cc2cn[nH]n2)CCC(F)NC1                         hydrogenation of the C#C bond to C=C              -1.755                 -1.368
O=S(=O)(CC1CC1)NCO -> O=CNS(=O)(=O)CC1CC1 + [H][H]                                                  loss of hydrogen from the alcohol                 0.440                  0.062
O=S(=O)(CC1CC1)NCO + ClCl -> O=S(=O)(CC1CC1Cl)NCO + Cl                                              chlorination of a saturated carbon                -1.130                 -1.100
O=S(=O)(CC1CC1)NCO + [H][H] -> CC(C)CS(=O)(=O)NCO                                                   opening of the three-membered ring with hydrogen  -1.622                 -1.268
O=S(=O)(CC1CC1)NCO + ClCl -> O=S(=O)(CC1(Cl)CC1)NCO + Cl                                            chlorination of a saturated carbon                -1.180                 -1.121
CC(C)CC#CC[N+](=O)[O-] + C -> CC#CCC(C)C + C[N+](=O)[O-]                                            exchange of groups with methane                   -0.028                 -0.174
CC(C)CC#CC[N+](=O)[O-] + C -> CCC + CCC#CC[N+](=O)[O-]                                              exchange of groups with methane                   0.224                  0.122
CC(C)CC#CC[N+](=O)[O-] + ClCl -> CC(C)(Cl)CC#CC[N+](=O)[O-] + Cl                                    chlorination of a saturated carbon                -1.465                 -1.419
CC(C)CC#CC[N+](=O)[O-] + ClCl -> CC(CCl)CC#CC[N+](=O)[O-] + Cl                                      chlorination of a saturated carbon                -1.305                 -1.265
CC(C)CC(O)CN(C)C + ClCl -> CC(C)CC(O)CN(C)CCl + Cl                                                  chlorination of a saturated carbon                -1.372                 -1.331
CC(C)CC(O)CN(C)C + C -> CC + CCCC(O)CN(C)C                                                          exchange of groups with methane                   0.178                  0.123
CC(C)CC(O)CN(C)C + C -> CC(C)CCO + CCN(C)C                                                          exchange of groups with methane                   0.427                  0.307
CC(C)CC(O)CN(C)C -> CC(C)CC=CN(C)C + O                                                              loss of water                                     0.363                  -0.146
CC(=O)c1cccc(S(=O)(=O)NCC#N)c1 + ClCl -> N#CCNS(=O)(=O)c1cccc(C(=O)CCl)c1 + Cl                      chlorination of a saturated carbon                -0.985                 -0.955
CC(=O)c1cccc(S(=O)(=O)NCC#N)c1 + CN -> CN=C(C)c1cccc(S(=O)(=O)NCC#N)c1 + O                          imine formation with methylamine                  -0.015                 0.036
CC(=O)c1cccc(S(=O)(=O)NCC#N)c1 + O[N+](=O)[O-] -> CC(=O)c1cc([N+](=O)[O-])cc(S(=O)(=O)NCC#N)c1 + O  nitration of the aromatic ring with nitric acid   -1.175                 -1.111
CC(=O)c1cccc(S(=O)(=O)NCC#N)c1 + C -> CC + N#CCNS(=O)(=O)c1cccc(C=O)c1                              exchange of groups with methane                   0.425                  0.379